Conformers of COCCOCOCc1ccc(N)cc1, calculated (gas phase, atoms numbered as in the SMILES, hydrogens last, from a machine-learned potential, ±0.4 kJ/mol)

conformer: shape | ΔE (kJ/mol)
1: C1-O2-C3-C4 -83°; O2-C3-C4-O5 178°; C3-C4-O5-C6 175°; C4-O5-C6-O7 65°; O5-C6-O7-C8 63° | 0.0
2: C1-O2-C3-C4 -176°; O2-C3-C4-O5 60°; C3-C4-O5-C6 63°; C4-O5-C6-O7 -79°; O5-C6-O7-C8 -64° | 1.9
3: C1-O2-C3-C4 176°; O2-C3-C4-O5 -62°; C3-C4-O5-C6 -80°; C4-O5-C6-O7 75°; O5-C6-O7-C8 59° | 2.1
4: C1-O2-C3-C4 179°; O2-C3-C4-O5 -172°; C3-C4-O5-C6 -84°; C4-O5-C6-O7 78°; O5-C6-O7-C8 72° | 4.1
5: C1-O2-C3-C4 178°; O2-C3-C4-O5 172°; C3-C4-O5-C6 94°; C4-O5-C6-O7 -66°; O5-C6-O7-C8 -69° | 5.1